# Calculated conformers (isolated molecules, atoms numbered as in the SMILES, hydrogens last, ±0.1 kcal/mol)

## C/C=C\C(=O)CO

| conformer | shape | ΔE (kcal/mol) |
| --- | --- | --- |
| 1 | C2-C3-C4-O5 -6°; C3-C4-C6-O7 -180°; C4-C6-O7-H15 0°; hydrogen bond O7-H···O5 2.00 Å | 0.00 |
| 2 | C2-C3-C4-O5 -178°; C3-C4-C6-O7 -176°; C4-C6-O7-H15 -3°; hydrogen bond O7-H···O5 1.96 Å | 1.93 |
| 3 | C2-C3-C4-O5 -125°; C3-C4-C6-O7 -177°; C4-C6-O7-H15 -8°; hydrogen bond O7-H···O5 2.02 Å | 3.42 |
| 4 | C2-C3-C4-O5 -17°; C3-C4-C6-O7 -24°; C4-C6-O7-H15 -71° | 4.44 |
| 5 | C2-C3-C4-O5 15°; C3-C4-C6-O7 4°; C4-C6-O7-H15 -179° | 4.76 |

## C/C=C\C(=O)CP(C)C

| conformer | shape | ΔE (kcal/mol) |
| --- | --- | --- |
| 1 | C2-C3-C4-O5 17°; C3-C4-C6-P7 -96°; C4-C6-P7-C8 46° | 0.00 |
| 2 | C2-C3-C4-O5 12°; C3-C4-C6-P7 94°; C4-C6-P7-C8 56° | 0.06 |
| 3 | C2-C3-C4-O5 -14°; C3-C4-C6-P7 -95°; C4-C6-P7-C8 44° | 0.07 |
| 4 | C2-C3-C4-O5 -18°; C3-C4-C6-P7 76°; C4-C6-P7-C8 71° | 0.11 |
| 5 | C2-C3-C4-O5 -8°; C3-C4-C6-P7 -76°; C4-C6-P7-C8 -172° | 0.33 |

## C/C=C/C(=O)Cc1ccccc1

| conformer | shape | ΔE (kcal/mol) |
| --- | --- | --- |
| 1 | C2-C3-C4-O5 177°; C3-C4-C6-C7 79°; C4-C6-C7-C8 -131° | 0.00 |
| 2 | C2-C3-C4-O5 3°; C3-C4-C6-C7 -65°; C4-C6-C7-C8 118° | 0.12 |
| 3 | C2-C3-C4-O5 -1°; C3-C4-C6-C7 64°; C4-C6-C7-C8 -112° | 0.13 |
| 4 | C2-C3-C4-O5 -180°; C3-C4-C6-C7 -180°; C4-C6-C7-C8 89° | 1.16 |